Conformers of CC(=O)n1ncnc1CB(O)O, calculated (isolated molecules, atoms numbered as in the SMILES, hydrogens last, ±0.4 kJ/mol)

{"conformer": "1", "shape": "C1-C2-N4-N5 -2°; N7-C8-C9-B10 2°; C8-C9-B10-O11 179°; C9-B10-O11-H19 180°; C9-B10-O12-H20 0°; hydrogen bond O12-H···N7 1.89 Å", "energy_above_the_lowest_kj_per_mol": 0.0}
{"conformer": "2", "shape": "C1-C2-N4-N5 -1°; N7-C8-C9-B10 -121°; C8-C9-B10-O11 -162°; C9-B10-O11-H19 -179°; C9-B10-O12-H20 179°", "energy_above_the_lowest_kj_per_mol": 23.0}